## Proton affinities of CC(=O)Oc1cccc2ccc(C(F)(F)F)cc12, computed (isolated molecules, 298.15 K, machine-learned potential, ±3 kJ/mol)

| ion formed | atom | proton affinity (kJ/mol) |
| --- | --- | --- |
| CC(=[OH+])Oc1cccc2ccc(C(F)(F)F)cc12 | O | 827 |